# Calculated effects of one substituent (isolated molecules, 298.15 K, machine-learned potential, ±2 kJ/mol)

## Bond dissociation enthalpy

substituent	molecule	product	bond dissociation enthalpy (kJ/mol)
4-methylphenyl	Cc1ccc(C#CCCO)cc1	[C]#Cc1ccc(C)cc1 + [CH2]CO	515
hydroxymethyl	OCC#CCCO	[C]#CCO + [CH2]CO	528
H	C#CCCO ((2-hydroxyethyl)acetylene)	[C]#C + [CH2]CO	528
fluoromethyl	OCCC#CCF	[CH2]CO + [C]#CCF	531
chloromethyl	OCCC#CCCl	[CH2]CO + [C]#CCCl	532
methoxycarbonyl	COC(=O)C#CCCO	[C]#CC(=O)OC + [CH2]CO	535

## Deprotonation enthalpy

substituent	molecule	product	deprotonation enthalpy (kJ/mol)
nitro	CCc1ccc([N+](=O)[O-])[nH]1	CCc1ccc([N+](=O)[O-])[n-]1	1408
methylsulfonyl	CCc1ccc(S(C)(=O)=O)[nH]1	CCc1ccc(S(C)(=O)=O)[n-]1	1415
cyano	CCc1ccc(C#N)[nH]1	CCc1ccc(C#N)[n-]1	1417
carboxy	CCc1ccc(C(=O)O)[nH]1	CCc1ccc(C(=O)O)[n-]1	1420
trifluoromethyl	CCc1ccc(C(F)(F)F)[nH]1	CCc1ccc(C(F)(F)F)[n-]1	1434
formyl	CCc1ccc(C=O)[nH]1	CCc1ccc(C=O)[n-]1	1443
carbamoyl	CCc1ccc(C(N)=O)[nH]1	CCc1ccc(C(N)=O)[n-]1	1443
acetoxy	CCc1ccc(OC(C)=O)[nH]1	CCc1ccc(OC(C)=O)[n-]1	1444
bromo	CCc1ccc(Br)[nH]1	CCc1ccc(Br)[n-]1	1447
chloro	CCc1ccc(Cl)[nH]1	CCc1ccc(Cl)[n-]1	1451
acetyl	CCc1ccc(C(C)=O)[nH]1	CCc1ccc(C(C)=O)[n-]1	1451
fluoro	CCc1ccc(F)[nH]1	CCc1ccc(F)[n-]1	1454
phenyl	CCc1ccc(-c2ccccc2)[nH]1	CCc1ccc(-c2ccccc2)[n-]1	1457
acetamido	CCc1ccc(NC(C)=O)[nH]1	CCc1ccc(NC(C)=O)[n-]1	1458
methylthio	CCc1ccc(SC)[nH]1	CCc1ccc(SC)[n-]1	1459
methoxycarbonyl	CCc1ccc(C(=O)OC)[nH]1	CCc1ccc(C(=O)OC)[n-]1	1461
ethynyl	C#Cc1ccc(CC)[nH]1	C#Cc1ccc(CC)[n-]1	1463
hydroxymethyl	CCc1ccc(CO)[nH]1	CCc1ccc(CO)[n-]1	1466
mercapto	CCc1ccc(S)[nH]1	CCc1ccc(S)[n-]1	1466
hydroxy	CCc1ccc(O)[nH]1	CCc1ccc(O)[n-]1	1470
vinyl	C=Cc1ccc(CC)[nH]1	C=Cc1ccc(CC)[n-]1	1475
benzyl	CCc1ccc(Cc2ccccc2)[nH]1	CCc1ccc(Cc2ccccc2)[n-]1	1479
methoxy	CCc1ccc(OC)[nH]1	CCc1ccc(OC)[n-]1	1481
aminomethyl	CCc1ccc(CN)[nH]1	CCc1ccc(CN)[n-]1	1484
dimethylamino	CCc1ccc(N(C)C)[nH]1	CCc1ccc(N(C)C)[n-]1	1484
tert-butyl	CCc1ccc(C(C)(C)C)[nH]1	CCc1ccc(C(C)(C)C)[n-]1	1485
cyclopropyl	CCc1ccc(C2CC2)[nH]1	CCc1ccc(C2CC2)[n-]1	1487
isopropyl	CCc1ccc(C(C)C)[nH]1	CCc1ccc(C(C)C)[n-]1	1489
amino	CCc1ccc(N)[nH]1	CCc1ccc(N)[n-]1	1492
ethyl	CCc1ccc(CC)[nH]1	CCc1ccc(CC)[n-]1	1493
H	CCc1ccc[nH]1	CCc1ccc[n-]1	1498
methyl	CCc1ccc(C)[nH]1	CCc1ccc(C)[n-]1	1499

## Proton affinity

substituent	molecule	product	proton affinity (kJ/mol)
cyano	CC(C)(C)CNC(=O)OCC#N	CC(C)(C)CNC(=[OH+])OCC#N	839
nitro	CC(C)(C)CNC(=O)OC[N+](=O)[O-]	CC(C)(C)CNC(=[OH+])OC[N+](=O)[O-]	843
trifluoromethyl	CC(C)(C)CNC(=O)OCC(F)(F)F	CC(C)(C)CNC(=[OH+])OCC(F)(F)F	847
fluoro	CC(C)(C)CNC(=O)OCF	CC(C)(C)CNC(=[OH+])OCF	851
chloro	CC(C)(C)CNC(=O)OCCl	CC(C)(C)CNC(=[OH+])OCCl	858
bromo	CC(C)(C)CNC(=O)OCBr	CC(C)(C)CNC(=[OH+])OCBr	860
mercapto	CC(C)(C)CNC(=O)OCS	CC(C)(C)CNC(=[OH+])OCS	875
H	COC(=O)NCC(C)(C)C	COC(=[OH+])NCC(C)(C)C	878
hydroxy	CC(C)(C)CNC(=O)OCO	CC(C)(C)CNC(=[OH+])OCO	879
ethynyl	C#CCOC(=O)NCC(C)(C)C	C#CCOC(=[OH+])NCC(C)(C)C	881
methylthio	CSCOC(=O)NCC(C)(C)C	CSCOC(=[OH+])NCC(C)(C)C	881
methylsulfonyl	CC(C)(C)CNC(=O)OCS(C)(=O)=O	CC(C)(C)CNC(=[OH+])OCS(C)(=O)=O	883
formyl	CC(C)(C)CNC(=O)OCC=O	CC(C)(C)CNC(=[OH+])OCC=O	883
methyl	CCOC(=O)NCC(C)(C)C	CCOC(=[OH+])NCC(C)(C)C	888
carboxy	CC(C)(C)CNC(=O)OCC(=O)O	CC(C)(C)CNC(=[OH+])OCC(=O)O	890
ethyl	CCCOC(=O)NCC(C)(C)C	CCCOC(=[OH+])NCC(C)(C)C	891
cyclopropyl	CC(C)(C)CNC(=O)OCC1CC1	CC(C)(C)CNC(=[OH+])OCC1CC1	892
vinyl	C=CCOC(=O)NCC(C)(C)C	C=CCOC(=[OH+])NCC(C)(C)C	892
isopropyl	CC(C)COC(=O)NCC(C)(C)C	CC(C)COC(=[OH+])NCC(C)(C)C	892
tert-butyl	CC(C)(C)CNC(=O)OCC(C)(C)C	CC(C)(C)CNC(=[OH+])OCC(C)(C)C	894
phenyl	CC(C)(C)CNC(=O)OCc1ccccc1	CC(C)(C)CNC(=[OH+])OCc1ccccc1	901
benzyl	CC(C)(C)CNC(=O)OCCc1ccccc1	CC(C)(C)CNC(=[OH+])OCCc1ccccc1	902
methoxy	COCOC(=O)NCC(C)(C)C	COCOC(=[OH+])NCC(C)(C)C	902
acetyl	CC(=O)COC(=O)NCC(C)(C)C	CC(=O)COC(=[OH+])NCC(C)(C)C	904
amino	CC(C)(C)CNC(=O)OCN	CC(C)(C)CNC(=[OH+])OCN	908
methoxycarbonyl	COC(=O)COC(=O)NCC(C)(C)C	COC(=O)COC(=[OH+])NCC(C)(C)C	910
acetoxy	CC(=O)OCOC(=O)NCC(C)(C)C	CC(=O)OCOC(=[OH+])NCC(C)(C)C	913
hydroxymethyl	CC(C)(C)CNC(=O)OCCO	CC(C)(C)CNC(=[OH+])OCCO	919
carbamoyl	CC(C)(C)CNC(=O)OCC(N)=O	CC(C)(C)CNC(=[OH+])OCC(N)=O	923
acetamido	CC(=O)NCOC(=O)NCC(C)(C)C	CC(=O)NCOC(=[OH+])NCC(C)(C)C	939